Computed enthalpies of homolysis (isolated molecules, 298.15 K, ±0.6 kcal/mol)

NC(=O)c1ccc2nc(O)[nH]c2c1:

bond	radicals formed	enthalpy of homolysis (kcal/mol)
C-N	amino radical ([NH2]) + O=[C]c1ccc2nc(O)[nH]c2c1	97.7
C-C	N[C]=O + Oc1nc2cc[c]cc2[nH]1	102.2
C-O	NC(=O)c1ccc2n[c][nH]c2c1 + hydroxyl radical ([OH])	121.3
N-H	[NH]C(=O)c1ccc2nc(O)[nH]c2c1 + hydrogen atom ([H])	110.2
C-H	NC(=O)c1[c]cc2nc(O)[nH]c2c1 + hydrogen atom ([H])	111.1
C-H	NC(=O)c1c[c]c2nc(O)[nH]c2c1 + hydrogen atom ([H])	114.8
O-H	NC(=O)c1ccc2nc([O])[nH]c2c1 + hydrogen atom ([H])	83.0
N-H	NC(=O)c1ccc2c(c1)[N]C(O)=N2 + hydrogen atom ([H])	95.6
C-H	NC(=O)c1[c]c2[nH]c(O)nc2cc1 + hydrogen atom ([H])	112.9

NC1CC(c2ccccc2)CCC1=O:

bond	radicals formed	enthalpy of homolysis (kcal/mol)
C-N	amino radical ([NH2]) + O=C1[CH]CC(c2ccccc2)CC1	79.0
C-C	NC1C[CH]CCC1=O + phenyl radical ([c]1ccccc1)	101.7
N-H	[NH]C1CC(c2ccccc2)CCC1=O + hydrogen atom ([H])	100.7
C-H	N[C]1CC(c2ccccc2)CCC1=O + hydrogen atom ([H])	74.5
C-H	NC1[CH]C(c2ccccc2)CCC1=O + hydrogen atom ([H])	99.0
C-H	NC1C[C](c2ccccc2)CCC1=O + hydrogen atom ([H])	88.4
C-H	NC1CC(c2[c]cccc2)CCC1=O + hydrogen atom ([H])	112.5
C-H	NC1CC(c2c[c]ccc2)CCC1=O + hydrogen atom ([H])	112.6
C-H	NC1CC(c2cc[c]cc2)CCC1=O + hydrogen atom ([H])	113.0
C-H	NC1CC(c2ccccc2)[CH]CC1=O + hydrogen atom ([H])	98.7
C-H	NC1CC(c2ccccc2)C[CH]C1=O + hydrogen atom ([H])	91.8